Computed bond lengths and angles (isolated molecules, atoms numbered as in the SMILES, hydrogens last):

**CCO[C@@]12CCCO[C@@H](O)C[C@@H]1N(C)[C@H](Cl)C2**

bond: length (Å)
- C1-C2: 1.510
- C2-O3: 1.416
- O3-C4: 1.446
- C4-C5: 1.531
- C5-C6: 1.528
- C6-C7: 1.515
- C7-O8: 1.424
- O8-C9: 1.405
- C9-O10: 1.410
- C9-C11: 1.514
- C11-C12: 1.525
- C12-N13: 1.471
- N13-C14: 1.447
- N13-C15: 1.429
- C15-Cl16: 1.809
- C15-C17: 1.514
- C12-C4: 1.548
- C17-C4: 1.526

angle: value (degrees)
- C1-C2-O3: 107.6
- C2-O3-C4: 117.2
- O3-C4-C5: 107.5
- O3-C4-C12: 101.3
- O3-C4-C17: 110.0
- C5-C4-C12: 116.7
- C5-C4-C17: 117.3
- C12-C4-C17: 102.8
- C4-C5-C6: 119.2
- C5-C6-C7: 116.6
- C6-C7-O8: 110.8
- C7-O8-C9: 116.1
- O8-C9-O10: 111.3
- O8-C9-C11: 114.9

**CCO[C@@]12CCCO[C@@H](O)C[C@H]1N(C)[C@H](Cl)C2**

bond: length (Å)
- C1-C2: 1.510
- C2-O3: 1.415
- O3-C4: 1.420
- C4-C5: 1.535
- C5-C6: 1.527
- C6-C7: 1.518
- C7-O8: 1.419
- O8-C9: 1.405
- C9-O10: 1.397
- C9-C11: 1.517
- C11-C12: 1.522
- C12-N13: 1.469
- N13-C14: 1.449
- N13-C15: 1.396
- C15-Cl16: 1.896
- C15-C17: 1.506
- C12-C4: 1.563
- C17-C4: 1.551

angle: value (degrees)
- C1-C2-O3: 107.3
- C2-O3-C4: 115.6
- O3-C4-C5: 111.9
- O3-C4-C12: 108.0
- O3-C4-C17: 110.4
- C5-C4-C12: 112.3
- C5-C4-C17: 110.6
- C12-C4-C17: 103.2
- C4-C5-C6: 117.7
- C5-C6-C7: 117.4
- C6-C7-O8: 111.0
- C7-O8-C9: 117.7
- O8-C9-O10: 108.6
- O8-C9-C11: 111.1

**CCO[C@@]12CCCO[C@]1([C@](O)(c1[nH]cc(Cl)c1Cl)S(C)(=O)=O)N2**

bond: length (Å)
- C1-C2: 1.508
- C2-O3: 1.432
- O3-C4: 1.397
- C4-C5: 1.514
- C5-C6: 1.531
- C6-C7: 1.515
- C7-O8: 1.430
- O8-C9: 1.382
- C9-C10: 1.532
- C10-O11: 1.396
- C10-C12: 1.501
- C12:N13: 1.367
- N13:C14: 1.359
- C14:C15: 1.373
- C15-Cl16: 1.708
- C15:C17: 1.417
- C17-Cl18: 1.710
- C10-S19: 1.850
- S19-C20: 1.765
- S19=O21: 1.431
- S19=O22: 1.437
- C9-N23: 1.450
- C9-C4: 1.482
- C17:C12: 1.385
- N23-C4: 1.475

angle: value (degrees)
- C1-C2-O3: 107.5
- C2-O3-C4: 113.2
- O3-C4-C5: 115.9
- O3-C4-C9: 116.7
- O3-C4-N23: 118.8
- C5-C4-C9: 119.6
- C5-C4-N23: 115.0
- C9-C4-N23: 58.7
- C4-C5-C6: 110.9
- C5-C6-C7: 111.5
- C6-C7-O8: 110.2
- C7-O8-C9: 113.8
- O8-C9-C10: 109.2
- O8-C9-N23: 117.7